Bonds broken and formed (computed, isolated molecules, 298.15 K, bond dissociation enthalpies in kcal/mol, from a machine-learned potential, ±0.5 kcal/mol)

CC(N)CCCN + O -> CC(N)CO + CCN
Broken: C-C in CC(N)CCCN 89.5, O-H in O 118.6
Formed: C-O in CC(N)CO 97.1, C-H in CCN 101.7
ΔH = 208.1 - 198.8 = 9.3 kcal/mol